# Tautomeric equilibria (computed, gas phase, 298.15 K, ±0.3 kcal/mol)

tautomer A	tautomer B	ΔH (A to B) (kcal/mol)	ΔG (A to B) (kcal/mol)
NCC(N)C(=O)O	N=C(CN)C(O)O	20.1	19.3
NCC(N)C(=O)O	N=CC(N)C(O)O	21.3	20.9
NCC(N)C(=O)O	NC=C(N)C(O)O	21.2	20.3
NCC(N)C(=O)O	NCC(N)=C(O)O	22.7	22.0
CCC(=O)OO	CC=C(O)OO	27.5	27.0
N#CCOC(=O)CC=O	N#CCOC(=O)C=CO	-3.7	-2.5
C=CC(C=O)C(N)=O	C=CC(C=O)C(=N)O	12.5	12.3
C=CC(C=O)C(N)=O	C=CC(=CO)C(N)=O	-5.8	-4.3
C=CC(C=O)C(N)=O	C=CC(=CO)C(=N)O	6.7	8.5
C=CC(C=O)C(N)=O	C=CC(C=O)=C(N)O	-2.0	-0.3